**Computed electron affinities of radicals (gas phase, 298.15 K, from a machine-learned potential, ±0.5 kcal/mol)**

radical: anion; electron affinity (kcal/mol)
- CC(=O)[C]1CC(F)CO1: CC(=O)[C-]1CC(F)CO1; 30.0
- [NH]CNC(=O)CC=O: [NH-]CNC(=O)CC=O; 38.3
- CC(C)C=CCC[O]: CC(C)C=CCC[O-]; 45.8
- [CH2]C(=O)C1CC(F)CO1: [CH2-]C(=O)C1CC(F)CO1; 51.0
- CC(=O)[CH][SiH3]: CC(=O)[CH-][SiH3]; 54.0
- NCNC(=O)[CH]C=O: NCNC(=O)[CH-]C=O; 68.9
- NC[N]C(=O)CC=O: NC[N-]C(=O)CC=O; 75.5